# Calculated reaction thermochemistry (gas phase, 298.15 K, ±3 kJ/mol)

{"reaction": "CCc1ncccc1C(N)=O + ClCl -> CCc1nc(Cl)ccc1C(N)=O + Cl", "type": "chlorination of the aromatic ring", "delta_h_kj_per_mol": -129}